**Tautomeric equilibria (calculated, gas phase, 298.15 K, ±0.5 kcal/mol)**

tautomer A: tautomer B, ΔH (A to B) (kcal/mol), ΔG (A to B) (kcal/mol), B at equilibrium (%)
- C=CCCC(=O)NCOC(C)=O: C=CCCC(O)=NCOC(=C)O, 41.0, 42.0, <1
- C=CCCC(=O)NCOC(C)=O: C=CCC=C(O)NCOC(=C)O, 49.6, 50.4, <1
- C=CCCC(=O)NCOC(C)=O: C=CCCC(=O)NCOC(=C)O, 26.1, 27.4, <1
- C=CCCC(=O)NCOC(C)=O: C=CCC=C(O)NCOC(C)=O, 24.2, 24.3, <1